Bonds broken and formed (calculated, gas phase, 298.15 K, bond dissociation enthalpies in kcal/mol, machine-learned potential, ±0.5 kcal/mol)

C1=NC1c1ccccc1 + O -> OC1C=N1 + c1ccccc1; broken C-C in C1=NC1c1ccccc1 109.0, O-H in O 118.6; formed C-O in OC1C=N1 103.1, C-H in c1ccccc1 112.6; ΔH 227.6 - 215.7 = 11.9 kcal/mol